## Torsional profiles, computed (gas phase, the rest relaxed at each angle, atoms numbered as in the SMILES, hydrogens last, machine-learned potential, ±0.1 kcal/mol)

### C[S@@](=O)/C=C/C=N

C4-C5-C6-N7 angle (degrees): torsional energy (kcal/mol)
0: 2.7
30: 2.5
60: 3.5
90: 5.1
120: 3.9
150: 1.1
180: 0.0
210: 1.4
240: 4.3
270: 5.1
300: 3.3
330: 2.4

### FC(F)(F)[C@@H]1CCCO1

F1-C2-C5-C6 angle (degrees): torsional energy (kcal/mol)
0: 5.6
30: 2.7
60: 0.0
90: 2.6
120: 5.6
150: 2.8
180: 0.0
210: 2.5
240: 5.6
270: 2.7
300: 0.0
330: 2.7